# Conformers (computed, isolated molecules, atoms numbered as in the SMILES, hydrogens last, ±0.4 kJ/mol)

## CC(C)c1ccc2ncccc2n1

conformer  shape             ΔE (kJ/mol)
1          C1-C2-C4-C5 119°  0.0
2          C1-C2-C4-C5 62°   1.3

## CC(C)c1ccc2nccnc2c1

conformer  shape             ΔE (kJ/mol)
1          C1-C2-C4-C5 62°   0.0
2          C1-C2-C4-C5 118°  2.0

## CC(C)c1ccc2ncoc2c1

conformer  shape             ΔE (kJ/mol)
1          C1-C2-C4-C5 62°   0.0
2          C1-C2-C4-C5 118°  0.2

## CC(C)c1ccc2noc(NC(=O)c3ncccn3)c2c1

conformer  shape                                                                                                              ΔE (kJ/mol)
1          C1-C2-C4-C5 -61°; O9-C10-N11-C12 -177°; C10-N11-C12-O13 -1°; N11-C12-C14-N15 -179°                                 0.0
2          C1-C2-C4-C5 165°; O9-C10-N11-C12 172°; C10-N11-C12-O13 3°; N11-C12-C14-N15 -180°                                   0.3
3          C1-C2-C4-C5 -62°; O9-C10-N11-C12 0°; C10-N11-C12-O13 0°; N11-C12-C14-N15 -180°; hydrogen bond N11-H···N19 2.10 Å   18.9
4          C1-C2-C4-C5 165°; O9-C10-N11-C12 -3°; C10-N11-C12-O13 0°; N11-C12-C14-N15 -180°; hydrogen bond N11-H···N19 2.10 Å  19.3

## CC(C)c1cccc([C@@H](C)NCCCC2(P(C)C)CCCCC2)c1

conformer  shape                                                                                                                                         ΔE (kJ/mol)
1          C1-C2-C4-C5 65°; C7-C8-C9-C10 93°; C8-C9-N11-C12 71°; C9-N11-C12-C13 -174°; N11-C12-C13-C14 -63°; C14 on C15 axial; P16 on C15 equatorial     0.0
2          C1-C2-C4-C5 64°; C7-C8-C9-C10 106°; C8-C9-N11-C12 57°; C9-N11-C12-C13 52°; N11-C12-C13-C14 -177°; C14 on C15 axial; P16 on C15 equatorial     5.9
3          C1-C2-C4-C5 71°; C7-C8-C9-C10 110°; C8-C9-N11-C12 57°; C9-N11-C12-C13 -177°; N11-C12-C13-C14 67°; C14 on C15 equatorial; P16 on C15 axial     6.9
4          C1-C2-C4-C5 -143°; C7-C8-C9-C10 109°; C8-C9-N11-C12 47°; C9-N11-C12-C13 64°; N11-C12-C13-C14 174°; C14 on C15 equatorial; P16 on C15 axial    8.7
5          C1-C2-C4-C5 64°; C7-C8-C9-C10 -177°; C8-C9-N11-C12 175°; C9-N11-C12-C13 -172°; N11-C12-C13-C14 180°; C14 on C15 axial; P16 on C15 equatorial  12.2

## CC(C)c1cccc([C@@H](F)Cc2cc3cn(C)cc3cc2O)c1

conformer  shape                                                                                               ΔE (kJ/mol)
1          C1-C2-C4-C5 67°; C7-C8-C9-F10 148°; C8-C9-C11-C12 -48°; C9-C11-C12-C13 98°; C20-C21-O22-H44 -143°   0.0
2          C1-C2-C4-C5 78°; C7-C8-C9-F10 147°; C8-C9-C11-C12 -49°; C9-C11-C12-C13 99°; C20-C21-O22-H44 -144°   0.2
3          C1-C2-C4-C5 -113°; C7-C8-C9-F10 -34°; C8-C9-C11-C12 62°; C9-C11-C12-C13 86°; C20-C21-O22-H44 -137°  2.6
4          C1-C2-C4-C5 -117°; C7-C8-C9-F10 145°; C8-C9-C11-C12 61°; C9-C11-C12-C13 -100°; C20-C21-O22-H44 -1°  6.9
5          C1-C2-C4-C5 65°; C7-C8-C9-F10 159°; C8-C9-C11-C12 173°; C9-C11-C12-C13 104°; C20-C21-O22-H44 1°     10.8